# Calculated bond dissociation enthalpy by substituent (gas phase, 298.15 K, ±0.03 eV)

substituent: molecule | product | bond dissociation enthalpy (eV)
- methoxycarbonyl: COC(=O)c1ccc2cccc(C(=O)OC)c2c1 | COC(=O)c1c[c]c2cccc(C(=O)OC)c2c1 + [H] | 4.914
- trifluoromethyl: COC(=O)c1cccc2ccc(C(F)(F)F)cc12 | COC(=O)c1cccc2[c]cc(C(F)(F)F)cc12 + [H] | 4.928
- acetoxy: COC(=O)c1cccc2ccc(OC(C)=O)cc12 | COC(=O)c1cccc2[c]cc(OC(C)=O)cc12 + [H] | 4.917
- ethyl: CCc1ccc2cccc(C(=O)OC)c2c1 | CCc1c[c]c2cccc(C(=O)OC)c2c1 + [H] | 4.895
- H: COC(=O)c1cccc2ccccc12 | COC(=O)c1cccc2[c]cccc12 + [H] | 4.903